## Computed conformers (isolated molecules, atoms numbered as in the SMILES, hydrogens last, ±0.1 kcal/mol)

### CS[C@]1(F)C[C@H](F)C[C@](N)(OC(F)(F)F)O1

| conformer | shape | ΔE (kcal/mol) |
| --- | --- | --- |
| 1 | C1-S2-C3-F4 -62°; C8-C9-N10-H25 175°; C8-C9-O11-C12 -85°; C9-O11-C12-F13 -80°; S2 on C3 equatorial; F4 on C3 axial; F7 on C6 equatorial; N10 on C9 axial; O11 on C9 equatorial | 0.00 |
| 2 | C1-S2-C3-F4 -65°; C8-C9-N10-H25 52°; C8-C9-O11-C12 -162°; C9-O11-C12-F13 83°; S2 on C3 equatorial; F4 on C3 axial; F7 on C6 equatorial; N10 on C9 axial; O11 on C9 equatorial | 1.05 |
| 3 | C1-S2-C3-F4 -60°; C8-C9-N10-H25 173°; C8-C9-O11-C12 48°; C9-O11-C12-F13 -77°; S2 on C3 equatorial; F4 on C3 axial; F7 on C6 equatorial; N10 on C9 axial; O11 on C9 equatorial | 1.18 |
| 4 | C1-S2-C3-F4 -174°; C8-C9-N10-H25 51°; C8-C9-O11-C12 83°; C9-O11-C12-F13 79° | 1.94 |
| 5 | C1-S2-C3-F4 -169°; C8-C9-N10-H25 172°; C8-C9-O11-C12 49°; C9-O11-C12-F13 -77°; S2 on C3 equatorial; F4 on C3 axial; F7 on C6 equatorial; N10 on C9 axial; O11 on C9 equatorial | 2.11 |

### CS[C@]1(F)C[C@H](F)C[C@@](N)(OC(F)(F)F)O1

| conformer | shape | ΔE (kcal/mol) |
| --- | --- | --- |
| 1 | C1-S2-C3-F4 -59°; C8-C9-N10-H25 -172°; C8-C9-O11-C12 -167°; C9-O11-C12-F13 -162°; S2 on C3 equatorial; F4 on C3 axial; F7 on C6 equatorial; N10 on C9 equatorial; O11 on C9 axial | 0.00 |
| 2 | C1-S2-C3-F4 -57°; C8-C9-N10-H25 -52°; C8-C9-O11-C12 166°; C9-O11-C12-F13 37° | 2.14 |
| 3 | C1-S2-C3-F4 -59°; C8-C9-N10-H25 -60°; C8-C9-O11-C12 -45°; C9-O11-C12-F13 -45°; S2 on C3 equatorial; F4 on C3 axial; F7 on C6 equatorial; N10 on C9 equatorial; O11 on C9 axial | 2.35 |
| 4 | C1-S2-C3-F4 -63°; C8-C9-N10-H25 57°; C8-C9-O11-C12 160°; C9-O11-C12-F13 160° | 2.46 |
| 5 | C1-S2-C3-F4 58°; C8-C9-N10-H25 -52°; C8-C9-O11-C12 -87°; C9-O11-C12-F13 167°; S2 on C3 equatorial; F4 on C3 axial; F7 on C6 equatorial; N10 on C9 equatorial; O11 on C9 axial | 2.78 |

### CS[C@]1(F)C[C@@H](F)C[C@](N)(OC(F)(F)F)O1

| conformer | shape | ΔE (kcal/mol) |
| --- | --- | --- |
| 1 | C1-S2-C3-F4 -60°; C8-C9-N10-H25 172°; C8-C9-O11-C12 -162°; C9-O11-C12-F13 -41° | 0.00 |
| 2 | C1-S2-C3-F4 -61°; C8-C9-N10-H25 54°; C8-C9-O11-C12 -41°; C9-O11-C12-F13 77°; S2 on C3 equatorial; F4 on C3 axial; F7 on C6 axial; N10 on C9 axial; O11 on C9 equatorial | 0.43 |
| 3 | C1-S2-C3-F4 53°; C8-C9-N10-H25 170°; C8-C9-O11-C12 -163°; C9-O11-C12-F13 -42° | 0.80 |
| 4 | C1-S2-C3-F4 -167°; C8-C9-N10-H25 166°; C8-C9-O11-C12 -165°; C9-O11-C12-F13 85°; S2 on C3 equatorial; F4 on C3 axial; F7 on C6 axial; N10 on C9 axial; O11 on C9 equatorial | 0.85 |
| 5 | C1-S2-C3-F4 -61°; C8-C9-N10-H25 43°; C8-C9-O11-C12 161°; C9-O11-C12-F13 156° | 1.17 |

### CS[C@]1(F)C[C@@H](F)C[C@@](N)(OC(F)(F)F)O1

| conformer | shape | ΔE (kcal/mol) |
| --- | --- | --- |
| 1 | C1-S2-C3-F4 -55°; C8-C9-N10-H25 71°; C8-C9-O11-C12 163°; C9-O11-C12-F13 158° | 0.00 |
| 2 | C1-S2-C3-F4 -61°; C8-C9-N10-H25 61°; C8-C9-O11-C12 162°; C9-O11-C12-F13 40°; S2 on C3 axial; F4 on C3 equatorial; F7 on C6 equatorial; N10 on C9 axial; O11 on C9 equatorial | 1.35 |
| 3 | C1-S2-C3-F4 -55°; C8-C9-N10-H25 69°; C8-C9-O11-C12 -47°; C9-O11-C12-F13 -162° | 1.47 |
| 4 | C1-S2-C3-F4 53°; C8-C9-N10-H25 -174°; C8-C9-O11-C12 45°; C9-O11-C12-F13 164° | 1.63 |
| 5 | C1-S2-C3-F4 44°; C8-C9-N10-H25 -179°; C8-C9-O11-C12 45°; C9-O11-C12-F13 162°; S2 on C3 axial; F4 on C3 equatorial; F7 on C6 equatorial; N10 on C9 axial; O11 on C9 equatorial | 2.16 |

### CS[C@]1(F)CC[C@H](F)[C@@H](C(F)(F)F)CCO1

| conformer | shape | ΔE (kcal/mol) |
| --- | --- | --- |
| 1 | C1-S2-C3-F4 -61°; C7-C9-C10-F11 -177° | 0.00 |
| 2 | C1-S2-C3-F4 -68°; C7-C9-C10-F11 173° | 0.08 |
| 3 | C1-S2-C3-F4 54°; C7-C9-C10-F11 -68° | 1.22 |
| 4 | C1-S2-C3-F4 -59°; C7-C9-C10-F11 75° | 1.90 |
| 5 | C1-S2-C3-F4 -60°; C7-C9-C10-F11 170° | 2.70 |

### CS[C@]1(F)CC[C@@H](F)[C@H](C(F)(F)F)CCO1

| conformer | shape | ΔE (kcal/mol) |
| --- | --- | --- |
| 1 | C1-S2-C3-F4 -61°; C7-C9-C10-F11 -176° | 0.00 |
| 2 | C1-S2-C3-F4 -68°; C7-C9-C10-F11 50° | 0.26 |
| 3 | C1-S2-C3-F4 -58°; C7-C9-C10-F11 -174° | 0.69 |
| 4 | C1-S2-C3-F4 57°; C7-C9-C10-F11 170° | 1.29 |
| 5 | C1-S2-C3-F4 -48°; C7-C9-C10-F11 177° | 1.94 |